# Conformers, calculated (gas phase, atoms numbered as in the SMILES, hydrogens last, ±0.1 kcal/mol)

## COC(=O)NN[C@H]1S[C@H](/C=C(\C)n2cccc2C(C)(C)C)C[C@@H]1Cl

| conformer | shape | energy above the lowest (kcal/mol) |
| --- | --- | --- |
| 1 | C1-O2-C3-O4 -1°; O2-C3-N5-N6 165°; C3-N5-N6-C7 102°; N5-N6-C7-S8 -178°; S8-C9-C10-C11 99° | 0.00 |
| 2 | C1-O2-C3-O4 1°; O2-C3-N5-N6 -165°; C3-N5-N6-C7 -105°; N5-N6-C7-S8 -65°; S8-C9-C10-C11 110° | 0.79 |
| 3 | C1-O2-C3-O4 0°; O2-C3-N5-N6 -18°; C3-N5-N6-C7 -101°; N5-N6-C7-S8 -49°; S8-C9-C10-C11 106° | 1.69 |
| 4 | C1-O2-C3-O4 -1°; O2-C3-N5-N6 165°; C3-N5-N6-C7 102°; N5-N6-C7-S8 -177°; S8-C9-C10-C11 148° | 2.81 |
| 5 | C1-O2-C3-O4 2°; O2-C3-N5-N6 -169°; C3-N5-N6-C7 -89°; N5-N6-C7-S8 96°; S8-C9-C10-C11 104° | 3.42 |

## COC(=O)NN[C@H]1S[C@@H](/C=C(/C)n2cccc2C(C)(C)C)C[C@@H]1Cl

| conformer | shape | energy above the lowest (kcal/mol) |
| --- | --- | --- |
| 1 | C1-O2-C3-O4 1°; O2-C3-N5-N6 -168°; C3-N5-N6-C7 -85°; N5-N6-C7-S8 161°; S8-C9-C10-C11 -110° | 0.00 |
| 2 | C1-O2-C3-O4 -2°; O2-C3-N5-N6 167°; C3-N5-N6-C7 -97°; N5-N6-C7-S8 -47°; S8-C9-C10-C11 -121° | 1.30 |
| 3 | C1-O2-C3-O4 0°; O2-C3-N5-N6 -174°; C3-N5-N6-C7 101°; N5-N6-C7-S8 161°; S8-C9-C10-C11 -110° | 2.01 |
| 4 | C1-O2-C3-O4 -2°; O2-C3-N5-N6 170°; C3-N5-N6-C7 -65°; N5-N6-C7-S8 149°; S8-C9-C10-C11 -131° | 2.31 |
| 5 | C1-O2-C3-O4 -2°; O2-C3-N5-N6 165°; C3-N5-N6-C7 102°; N5-N6-C7-S8 -180°; S8-C9-C10-C11 127° | 3.41 |

## NC(N)(C(=O)c1nnns1)c1cc(CC(=O)O)[nH]c1NO

| conformer | shape | energy above the lowest (kcal/mol) |
| --- | --- | --- |
| 1 | H22-N1-C2-N3 -151°; N1-C2-N3-H24 -83°; N1-C2-C4-O5 17°; C2-C4-C6-N7 -4°; N1-C2-C11-C12 -38°; hydrogen bond N18-H···O16 2.24 Å; hydrogen bond N20-H···N7 2.14 Å | 0.00 |
| 2 | H22-N1-C2-N3 -80°; N1-C2-N3-H24 -45°; N1-C2-C4-O5 -18°; C2-C4-C6-N7 -14°; N1-C2-C11-C12 72°; hydrogen bond N3-H···N7 2.17 Å; hydrogen bond N18-H···O16 2.24 Å; hydrogen bond N20-H···N3 2.16 Å | 0.02 |
| 3 | H22-N1-C2-N3 63°; N1-C2-N3-H24 39°; N1-C2-C4-O5 -135°; C2-C4-C6-N7 -8°; N1-C2-C11-C12 -56°; hydrogen bond N1-H···N7 2.21 Å; hydrogen bond N18-H···O16 2.26 Å; hydrogen bond N20-H···N3 2.16 Å | 0.51 |
| 4 | H22-N1-C2-N3 -70°; N1-C2-N3-H24 -50°; N1-C2-C4-O5 -26°; C2-C4-C6-N7 -8°; N1-C2-C11-C12 -131°; hydrogen bond N3-H···N7 2.20 Å; hydrogen bond N18-H···O16 2.21 Å; hydrogen bond N20-H···O5 2.07 Å | 0.89 |
| 5 | H22-N1-C2-N3 48°; N1-C2-N3-H24 61°; N1-C2-C4-O5 -16°; C2-C4-C6-N7 -9°; N1-C2-C11-C12 -158°; hydrogen bond N3-H···N7 2.21 Å; hydrogen bond O21-H···N1 2.13 Å | 1.62 |

## CC(=O)[C@]1(CN)S[C@H](N)N[C@H]2CC[C@@H](C)C[C@H]21

| conformer | shape | energy above the lowest (kcal/mol) |
| --- | --- | --- |
| 1 | C1-C2-C4-C5 160°; C2-C4-C5-N6 -174°; C4-C5-N6-H23 80°; S7-C8-N9-H26 -62° | 0.00 |
| 2 | C1-C2-C4-C5 156°; C2-C4-C5-N6 -61°; C4-C5-N6-H23 -50°; S7-C8-N9-H26 71° | 1.10 |
| 3 | C1-C2-C4-C5 155°; C2-C4-C5-N6 -61°; C4-C5-N6-H23 -51°; S7-C8-N9-H26 -68° | 2.59 |
| 4 | C1-C2-C4-C5 -62°; C2-C4-C5-N6 -55°; C4-C5-N6-H23 -49°; S7-C8-N9-H26 73° | 2.76 |
| 5 | C1-C2-C4-C5 86°; C2-C4-C5-N6 70°; C4-C5-N6-H23 -175°; S7-C8-N9-H26 -69° | 3.20 |

## CC(=O)[C@]1(CN)S[C@@H](N)N[C@H]2CC[C@H](C)C[C@H]21

| conformer | shape | energy above the lowest (kcal/mol) |
| --- | --- | --- |
| 1 | C1-C2-C4-C5 80°; C2-C4-C5-N6 66°; C4-C5-N6-H23 63°; S7-C8-N9-H26 -165°; C2 on C4 axial; C5 on C4 equatorial; N9 on C8 equatorial; C12 on C11 equatorial; C16 on C17 axial; N10 on C11 axial; C15 on C14 axial; C4 on C17 equatorial | 0.00 |
| 2 | C1-C2-C4-C5 81°; C2-C4-C5-N6 64°; C4-C5-N6-H23 -53°; S7-C8-N9-H26 -63° | 1.49 |
| 3 | C1-C2-C4-C5 56°; C2-C4-C5-N6 62°; C4-C5-N6-H23 -59°; S7-C8-N9-H26 -62° | 2.20 |
| 4 | C1-C2-C4-C5 55°; C2-C4-C5-N6 65°; C4-C5-N6-H23 174°; S7-C8-N9-H26 -64° | 2.81 |
| 5 | C1-C2-C4-C5 -47°; C2-C4-C5-N6 -155°; C4-C5-N6-H23 71°; S7-C8-N9-H26 54°; C2 on C4 axial; C5 on C4 equatorial; N9 on C8 equatorial; C12 on C11 equatorial; C16 on C17 axial; N10 on C11 axial; C15 on C14 axial; C4 on C17 equatorial | 2.90 |

## O=[N+]([O-])c1ccc(COC(=S)C[SiH3])cc1

| conformer | shape | energy above the lowest (kcal/mol) |
| --- | --- | --- |
| 1 | O1-N2-C4-C5 1°; C6-C7-C8-O9 129°; C7-C8-O9-C10 -79°; C8-O9-C10-S11 -4°; O9-C10-C12-Si13 -87° | 0.00 |
| 2 | O1-N2-C4-C5 179°; C6-C7-C8-O9 -136°; C7-C8-O9-C10 -174°; C8-O9-C10-S11 -2°; O9-C10-C12-Si13 -85° | 0.50 |
| 3 | O1-N2-C4-C5 -180°; C6-C7-C8-O9 -128°; C7-C8-O9-C10 -178°; C8-O9-C10-S11 -1°; O9-C10-C12-Si13 -92° | 0.51 |
| 4 | O1-N2-C4-C5 -1°; C6-C7-C8-O9 126°; C7-C8-O9-C10 -81°; C8-O9-C10-S11 -2°; O9-C10-C12-Si13 91° | 0.54 |
| 5 | O1-N2-C4-C5 -180°; C6-C7-C8-O9 -59°; C7-C8-O9-C10 -179°; C8-O9-C10-S11 0°; O9-C10-C12-Si13 -89° | 0.68 |